Vibrations, calculated (isolated molecules, harmonic)

**CO[C@H]1c2cc(O)ccc2C[C@@H](SC)[C@@H]1Cc1nnns1, C14H17N3O2S2**

Harmonic vibrations (cm^-1): 26, 35, 55, 71, 72, 105, 115, 130, 150, 158, 165, 175, 188, 215, 243, 274, 279, 293, 329, 344, 356, 378, 400, 417, 450, 485, 514, 529, 538, 554, 586, 635, 663, 676, 713, 715, 738, 741, 772, 800, 828, 831, 867, 894, 897, 936, 968, 977, 981, 987, 997, 1014, 1043, 1077, 1091, 1119, 1141, 1152, 1179, 1189, 1194, 1196, 1209, 1217, 1226, 1239, 1249, 1274, 1282, 1290, 1315, 1331, 1341, 1356, 1362, 1369, 1373, 1388, 1405, 1465, 1475, 1480, 1485, 1487, 1492, 1492, 1503, 1532, 1548, 1647, 1664, 2988, 3006, 3010, 3026, 3037, 3040, 3076, 3081, 3085, 3129, 3132, 3142, 3149, 3170, 3183, 3209, 3843
Zero-point energy: 8.148 eV
Entropy at 298.15 K (vibrations below 60 cm^-1 counted as 60): 609.9 J/(mol K)
Rotational constants (GHz): 0.413, 0.185, 0.146

**CO[C@H]1c2cc(Oc3cc(F)no3)cc(Br)c2[C@H]1B(O)O, C12H10BBrFNO5**

Harmonic vibrations (cm^-1): 6, 29, 41, 44, 46, 74, 96, 112, 142, 166, 172, 188, 204, 239, 256, 298, 313, 328, 365, 401, 415, 443, 450, 484, 529, 550, 554, 585, 617, 644, 658, 688, 704, 710, 714, 725, 746, 764, 788, 871, 884, 896, 907, 943, 961, 986, 1012, 1038, 1048, 1059, 1097, 1123, 1163, 1167, 1181, 1183, 1188, 1204, 1210, 1247, 1254, 1268, 1335, 1343, 1370, 1376, 1432, 1467, 1480, 1487, 1501, 1515, 1516, 1582, 1627, 1635, 1665, 3013, 3016, 3037, 3082, 3156, 3209, 3210, 3306, 3778, 3854
Zero-point energy: 5.900 eV
Entropy at 298.15 K (vibrations below 60 cm^-1 counted as 60): 603.8 J/(mol K)
Rotational constants (GHz): 0.355, 0.138, 0.108

**CO[C@H]1c2cc(Oc3cc(F)no3)cc(Br)c2[C@@H]1B(O)O, C12H10BBrFNO5**

Harmonic vibrations (cm^-1): 7, 31, 38, 43, 44, 80, 98, 103, 131, 152, 174, 191, 199, 248, 258, 282, 299, 317, 365, 376, 406, 434, 454, 471, 522, 548, 574, 591, 607, 628, 653, 658, 663, 693, 706, 736, 749, 762, 815, 889, 893, 895, 907, 957, 962, 984, 1012, 1021, 1034, 1054, 1059, 1100, 1119, 1168, 1173, 1182, 1186, 1197, 1208, 1240, 1254, 1272, 1338, 1343, 1382, 1396, 1425, 1447, 1482, 1485, 1500, 1512, 1516, 1582, 1628, 1645, 1666, 3012, 3016, 3038, 3076, 3154, 3211, 3215, 3305, 3809, 3845
Zero-point energy: 5.883 eV
Entropy at 298.15 K (vibrations below 60 cm^-1 counted as 60): 607.1 J/(mol K)
Rotational constants (GHz): 0.349, 0.133, 0.106